Fish cut from diamond, C42H54, heated, 1.5 ps at each temperature, calculated:

| temperature (K) | bonds left from before heating | pieces | outcome |
| --- | --- | --- | --- |
| 300 | 100% | 1 | holds its shape |
| 700 | 100% | 1 | holds its shape |
| 1100 | 100% | 1 | holds its shape |
| 1600 | 100% | 1 | holds its shape |
| 2200 | 100% | 1 | holds its shape |